## Geometry (calculated, isolated molecules, Å, at the energy minimum)

20
C5H9NO5
C -0.111 -1.442 -2.289
H -0.308 -1.873 -3.261
H -0.386 -2.051 -1.438
O 1.171 -0.798 -2.177
O 1.292 -0.422 0.533
H -1.355 1.076 -0.904
H -0.720 -0.919 0.429
H 0.305 1.657 -0.849
H 1.605 -0.698 -0.340
C -0.063 -0.046 0.391
H 1.424 1.413 1.698
C -0.310 0.756 -0.878
N -0.386 -0.134 2.820
C -0.021 0.010 -2.153
O 0.530 -0.088 3.611
O -1.347 -0.890 2.865
H -1.363 1.229 1.585
C -0.360 0.814 1.615
O 0.550 1.812 1.803
H -0.145 0.594 -3.058
SMILES: O=[N+]([O-])[C@@H](O)[C@H](O)C[C@@H]1CO1